**Enthalpies of isomers, calculated (isolated molecules, 298.15 K)**

C11H14F3N3O (±3 kJ/mol):

isomer: enthalpy above the lowest of these (kJ/mol)
CC(C)(C)Cc1cnnc(C(F)(F)F)c1/C=N/O: 211
C#C[C@@H]1C[C@@](C#N)([C@H](N)OC(F)(F)F)C[C@H](C)N1: 128
C=C[C@@H]1CC[C@H]1[C@H](C)n1cnc(OC(F)(F)F)n1: 109
CN(C)[C@@]1(OC(F)(F)F)CCc2ccnnc2C1: 67
OCC[C@@H]1c2cnncc2NCC[C@H]1C(F)(F)F: 62
C[C@@H]1c2nc(N)ccc2[C@@](C)(C(F)(F)F)[C@H]1NO: 29
FC(F)(F)N1CCC(OCc2ccncn2)CC1: 0

C11H19FN2O4S3 (±1.3 kJ/mol):

O=C(O)[C@@H]1CC[C@@H](F)[C@H](S(=O)(=O)N[C@@H]2NCCCS2)CS1: 13
O=C(O)[C@@H]1CC[C@@H](F)[C@@H](S(=O)(=O)N[C@H]2NCCCS2)CS1: 1
O=C(O)[C@@H]1CC[C@H](F)[C@@H](S(=O)(=O)N[C@@H]2NCCCS2)CS1: 1
O=C(O)[C@@H]1CC[C@@H](F)[C@@H](S(=O)(=O)N[C@@H]2NCCCS2)CS1: 0

C4H9NO4S (±0.8 kJ/mol):

C[S@@](=O)C[C@@H](CO)[N+](=O)[O-]: 5
C[S@@](=O)C[C@H](CO)[N+](=O)[O-]: 0

C4H4ClF3O (±0.8 kJ/mol):

FC(F)(F)[C@@H]1O[C@@H]1CCl: 9
FC(F)(F)[C@@H]1O[C@H]1CCl: 0

C12H18 (±2 kJ/mol):

C#CCC(C)(C)[C@@]12CCC[C@@H]1C2: 68
C#C[C@H]1CC[C@H]2CCC[C@H]2CC1: 0

C9H20NO2P (±1 kJ/mol):

C[C@@H](CNO)[C@@H]1CC[C@H](P(C)C)O1: 7
C[C@@H](CNO)[C@H]1CC[C@@H](P(C)C)O1: 0
C[C@@H](CNO)[C@H]1CC[C@H](P(C)C)O1: 0
C[C@@H](CNO)[C@@H]1CC[C@@H](P(C)C)O1: 0

C15H22N2O4S (±1.3 kJ/mol):

O=S(=O)(N[C@@]12CCCCCC[C@@H]1OCOC2)c1ccccn1: 11
O=S(=O)(N[C@@]12CCCCCC[C@H]1OCOC2)c1ccccn1: 0

C11H17N3 (±1 kJ/mol):

C[C@@H]1CC[C@@H]([C@H](C)c2cnncn2)C1: 2
C[C@@H]1CC[C@@H]([C@@H](C)c2cnncn2)C1: 1
C[C@@H]1CC[C@H]([C@H](C)c2cnncn2)C1: 1
C[C@@H]1CC[C@H]([C@@H](C)c2cnncn2)C1: 0